Bond dissociation enthalpies of CC(=O)N(C)c1cnn(C(N)[Si](C)(C)C)n1, calculated (isolated molecules, 298.15 K, machine-learned potential, ±0.6 kcal/mol)

| bond | radicals formed | bond dissociation enthalpy (kcal/mol) |
| --- | --- | --- |
| C-N | CC(=O)N(C)c1cnn([CH][Si](C)(C)C)n1 + [NH2] (amino radical) | 76.1 |
| C-N | CC(=O)[N]c1cnn(C(N)[Si](C)(C)C)n1 + [CH3] (methyl radical) | 78.8 |
| C-Si | CC(=O)N(C)c1cnn([CH]N)n1 + C[Si](C)C | 78.9 |
| C-N | CC(=O)N(C)C1=N[N]N=C1 + C[Si](C)(C)[CH]N | 79.9 |
| C-N | C[C]=O (acetyl radical) + C[N]c1cnn(C(N)[Si](C)(C)C)n1 | 80.7 |
| C-H | CC(=O)N(C)c1cnn([C](N)[Si](C)(C)C)n1 + [H] (hydrogen atom) | 82.2 |
| C-C | [CH3] (methyl radical) + CN([C]=O)c1cnn(C(N)[Si](C)(C)C)n1 | 86.6 |
| C-Si | CC(=O)N(C)c1cnn(C(N)[Si](C)C)n1 + [CH3] (methyl radical) | 93.6 |
| C-H | [CH2]N(C(C)=O)c1cnn(C(N)[Si](C)(C)C)n1 + [H] (hydrogen atom) | 94.4 |
| N-H | CC(=O)N(C)c1cnn(C([NH])[Si](C)(C)C)n1 + [H] (hydrogen atom) | 97.6 |
| C-H | [CH2]C(=O)N(C)c1cnn(C(N)[Si](C)(C)C)n1 + [H] (hydrogen atom) | 98.7 |
| C-H | [CH2][Si](C)(C)C(N)n1ncc(N(C)C(C)=O)n1 + [H] (hydrogen atom) | 101.2 |
| C-N | C[N]C(C)=O + C[Si](C)(C)C(N)n1n[c]cn1 | 111.3 |
| C-H | CC(=O)N(C)c1[c]nn(C(N)[Si](C)(C)C)n1 + [H] (hydrogen atom) | 119.7 |